Computed enthalpies of homolysis of CC(C)C1CCCC(C(=O)O)N1 (isolated molecules, 298.15 K, some bonds left out, ±0.02 eV):

| bond | radicals formed | enthalpy of homolysis (eV) |
| --- | --- | --- |
| C-O | CC(C)C1CCCC([C]=O)N1 + hydroxyl radical ([OH]) | 4.688 |
| C-H | [CH2]C(C)C1CCCC(C(=O)O)N1 + hydrogen atom ([H]) | 4.413 |
| C-H | CC(C)C1CC[CH]C(C(=O)O)N1 + hydrogen atom ([H]) | 4.372 |
| C-H | CC(C)C1[CH]CCC(C(=O)O)N1 + hydrogen atom ([H]) | 4.329 |
| C-H | CC(C)C1C[CH]CC(C(=O)O)N1 + hydrogen atom ([H]) | 4.305 |
| C-H | C[C](C)C1CCCC(C(=O)O)N1 + hydrogen atom ([H]) | 4.197 |
| N-H | CC(C)C1CCCC(C(=O)O)[N]1 + hydrogen atom ([H]) | 4.052 |
| C-H | CC(C)[C]1CCCC(C(=O)O)N1 + hydrogen atom ([H]) | 3.970 |
| C-C | methyl radical ([CH3]) + C[CH]C1CCCC(C(=O)O)N1 | 3.812 |
| C-C | CC(C)C1CCC[CH]N1 + O=[C]O | 3.701 |
| C-C | isopropyl radical (C[CH]C) + O=C(O)C1CCC[CH]N1 | 3.509 |